# Calculated geometry (gas phase, Å, at the energy minimum)

31
C14H13NO3
C 2.45 -0.43 0.69
C 1.86 1.66 -0.37
O 0.19 -3.01 -2.61
H 0.30 -1.66 0.31
H -0.60 0.20 1.09
H -5.18 0.86 -0.65
C -2.04 -0.41 -0.40
H 1.28 2.18 -1.11
H -3.68 -0.77 -1.73
C -1.61 0.32 0.71
C 0.68 -2.62 -1.59
C 0.13 -1.48 -0.75
H 3.87 -0.29 2.28
C 1.72 0.28 -0.26
N -1.25 -1.38 -1.02
C 2.73 2.33 0.48
C 3.45 1.63 1.45
C -2.46 1.22 1.33
H 4.12 2.16 2.11
H 2.38 -1.51 0.75
H 2.83 3.40 0.39
O 1.82 -3.11 -1.07
H -4.41 2.14 1.33
O 0.85 -0.30 -1.15
H -1.49 -1.60 -1.97
H -2.11 1.78 2.18
H 2.14 -3.78 -1.69
C -4.18 0.71 -0.26
C -3.34 -0.20 -0.88
C 3.30 0.26 1.55
C -3.75 1.43 0.85
SMILES: O=C(O)[C@H](Nc1ccccc1)Oc1ccccc1

22
C9H9F2NO
H -1.81 0.96 -0.76
H 3.17 1.18 -1.81
H 1.11 1.11 3.22
C -0.26 -1.25 -1.83
C -0.47 -2.41 -0.88
C 0.59 -0.18 -1.21
C 0.12 0.47 0.04
C 0.94 0.52 1.17
H -0.92 -2.13 0.07
F -1.27 -3.34 -1.48
H -2.63 1.98 1.33
C 0.47 1.08 2.35
C -0.81 1.61 2.41
O 2.42 1.10 -1.22
C -1.63 1.57 1.29
N 1.68 0.07 -1.83
H 1.94 0.11 1.12
H -1.24 -0.86 -2.08
F 0.72 -3.02 -0.61
H 0.22 -1.62 -2.73
C -1.17 0.99 0.11
H -1.18 2.06 3.33
SMILES: O/N=C(/CC(F)F)c1ccccc1

43
C16H20F3NO3
C 4.69 -0.09 -0.50
H 4.35 0.41 -1.41
H -0.96 -1.21 2.72
N 1.65 -0.40 1.73
O -0.36 0.38 -2.04
H -1.18 -2.63 -0.01
H 5.13 0.65 0.16
F -1.48 0.40 -3.88
C 1.56 0.59 -0.64
H -2.64 0.02 -1.02
H 2.91 1.04 0.96
H 1.12 -2.07 0.66
H 1.19 0.37 2.20
C -2.36 2.15 1.60
H 3.73 -2.39 -0.95
H -4.81 1.14 -1.19
H -2.40 -1.53 0.69
O 3.00 -1.82 -0.66
C -2.01 1.15 0.70
O -0.77 0.61 0.89
C -2.90 0.78 -0.31
H 3.90 -1.27 1.11
H -3.84 3.57 2.20
C -3.59 2.79 1.50
C -4.48 2.43 0.49
C 0.63 -1.27 1.21
H -1.66 2.41 2.38
F -1.53 -1.40 -2.68
C -0.55 -1.89 1.98
F 0.25 -0.88 -3.77
C -0.38 -0.61 0.25
C -1.34 -1.76 0.63
C 3.54 -0.81 0.19
C 0.39 -0.33 -1.01
C -0.76 -0.36 -3.06
C -4.13 1.43 -0.40
C 2.41 0.15 0.59
H 1.12 1.57 -0.42
H -5.44 2.93 0.41
H 2.20 0.70 -1.51
H 5.46 -0.80 -0.78
H -0.41 -2.88 2.40
H 0.75 -1.27 -1.43
SMILES: C[C@H](O)[C@H]1C[C@H](OC(F)(F)F)[C@@]2(Oc3ccccc3)CC[C@@H]2N1

43
C16H20F3NO3
H 0.51 -3.68 0.19
H -0.63 -2.81 -0.84
O 1.18 0.42 0.78
C -1.79 0.45 -0.01
H -5.05 -0.45 -0.11
F 0.29 2.30 -3.32
C 1.27 -1.73 -0.66
C 2.41 0.88 0.41
N -1.41 -1.38 1.53
F -1.50 1.10 -3.19
H 5.93 2.33 -0.32
H -1.48 1.17 0.75
O -3.27 0.41 2.56
H -2.51 0.93 -0.67
H -4.48 1.16 0.38
C 4.41 2.00 1.17
C 3.15 1.48 1.43
H 2.23 -1.90 -0.17
H -3.97 -1.42 1.92
H 2.37 0.38 -1.69
H -1.79 -2.22 1.97
C 2.94 0.81 -0.88
C -2.40 -0.78 0.64
C -0.21 1.18 -2.84
C 4.21 1.33 -1.12
H 4.97 2.46 1.97
C -3.62 -0.46 1.50
C -0.11 -1.65 0.97
C 0.19 -2.70 -0.14
O -0.03 1.17 -1.52
C 4.95 1.93 -0.11
F 0.40 0.15 -3.45
H -0.89 -0.71 -1.56
H -2.41 0.11 2.87
H 4.61 1.27 -2.13
C 0.51 -0.58 0.05
H 2.72 1.52 2.42
C -4.76 0.17 0.74
H -5.63 0.29 1.39
H -2.73 -1.47 -0.15
C -0.59 0.03 -0.82
H 0.60 -1.81 1.79
H 1.41 -1.65 -1.73
SMILES: C[C@H](O)[C@H]1C[C@@H](OC(F)(F)F)[C@]2(Oc3ccccc3)CC[C@@H]2N1

23
C8H10F2O2S
C -0.57 -1.59 -1.09
H -1.94 2.41 -1.76
O -1.22 0.60 -1.27
C -0.58 -0.15 0.98
C 0.88 0.15 0.87
H -2.87 1.59 -0.49
C 3.19 -0.11 0.94
S 1.48 1.67 0.32
H -1.12 0.68 1.45
H 1.76 -1.71 1.51
H -2.99 -1.16 -0.83
C -1.27 -0.45 -0.34
O -2.58 -0.82 -0.03
C 3.11 1.17 0.48
F -0.36 -2.64 -0.26
C -1.87 1.80 -0.87
F -1.38 -2.02 -2.09
H 0.38 -1.28 -1.52
H 4.13 -0.62 1.11
H 3.91 1.85 0.24
C 1.92 -0.70 1.16
H -1.29 2.34 -0.12
H -0.72 -1.01 1.62
SMILES: CO[C@](O)(Cc1cccs1)C(F)F